## Heats of reaction (calculated, gas phase, 298.15 K, from a machine-learned potential, ±0.6 kcal/mol)

reaction: type | reaction enthalpy (kcal/mol) | Gibbs energy of reaction (kcal/mol)
CCc1ccncc1 + ClCl ⇌ CCc1ccnc(Cl)c1 + Cl: chlorination of the aromatic ring | -31.1 | -30.5